Computed reaction enthalpies from bond strengths (gas phase, 298.15 K, bond dissociation enthalpies in kcal/mol, machine-learned potential, ±0.5 kcal/mol)

CCCCCCON=O + N → NCCCCON=O + CC: ΔH 9.1 kcal/mol
  broken: C-C in CCCCCCON=O 88.6, N-H in N 107.2
  formed: C-N in NCCCCON=O 85.7, C-H in CC 101.0